Bonds broken and formed (calculated, gas phase, 298.15 K, bond dissociation enthalpies in kcal/mol, from a machine-learned potential, ±0.6 kcal/mol)

CC(=O)Oc1cc(CO)nc(C2CC2)c1 + hydrogen ([H][H]) -> methanol (CO) + CC(=O)Oc1ccnc(C2CC2)c1
Broken: C-C in CC(=O)Oc1cc(CO)nc(C2CC2)c1 97.8, H-H in hydrogen ([H][H]) 104.1
Formed: C-H in methanol (CO) 96.0, C-H in CC(=O)Oc1ccnc(C2CC2)c1 107.2
ΔH = 201.9 - 203.2 = -1.3 kcal/mol